## Geometry and vibrations (computed, isolated molecules, Å, at the energy minimum)

### COc1ccc(/C=N/C(=O)COC(C)=O)cc1, C12H13NO4

30
COc1ccc(/C=N/C(=O)COC(C)=O)cc1
C 3.832 -3.318 3.567
O -3.947 1.416 -1.433
H 1.760 -1.094 -1.290
C 1.824 -1.222 -0.219
C 1.048 -0.635 1.983
H -5.718 3.189 -2.071
C -1.019 1.707 -1.551
O -2.762 2.318 -3.115
H 4.121 -2.380 4.042
C -4.754 3.409 -2.517
H -4.333 4.297 -2.048
C -3.817 2.269 -2.271
C -1.754 1.367 -2.829
H -1.050 1.400 -3.658
C 0.027 0.488 0.054
C 1.951 -1.526 2.556
H 4.613 -4.055 3.712
H 3.384 -2.698 -0.283
O -1.173 2.742 -0.952
N -0.095 0.703 -1.203
C 0.973 -0.469 0.605
O 3.705 -3.158 2.165
H 2.902 -3.680 4.007
H 1.989 -1.635 3.628
H -0.596 1.034 0.768
H -2.163 0.361 -2.749
C 2.790 -2.265 1.725
C 2.721 -2.109 0.333
H -4.853 3.603 -3.581
H 0.393 -0.058 2.624

Frequencies (harmonic, cm-1): 19, 31, 43, 59, 83, 90, 103, 116, 138, 198, 210, 227, 266, 286, 311, 336, 372, 420, 431, 460, 503, 534, 576, 586, 601, 645, 655, 733, 740, 792, 825, 854, 857, 873, 933, 958, 997, 1010, 1026, 1028, 1058, 1071, 1077, 1107, 1128, 1172, 1182, 1192, 1214, 1266, 1276, 1294, 1301, 1332, 1353, 1394, 1410, 1421, 1457, 1464, 1480, 1483, 1488, 1508, 1517, 1555, 1618, 1656, 1668, 1775, 1808, 3028, 3065, 3066, 3081, 3100, 3140, 3145, 3166, 3179, 3182, 3200, 3214, 3226
Zero-point energy: 618.7 kJ/mol
Entropy at 298.15 K (vibrations below 60 cm^-1 counted as 60): 552.4 J/(mol K)
Rotational constants (GHz): 1.937, 0.141, 0.137

### COc1ccc(/C=N\C(=O)COC(C)=O)cc1, C12H13NO4

30
COc1ccc(/C=N\C(=O)COC(C)=O)cc1
H 1.486 3.207 -2.429
C -1.397 -3.750 -2.498
O -2.239 -2.921 -0.472
C 0.220 0.765 1.808
C 1.273 2.934 1.547
O -0.011 -2.796 1.043
H -2.349 -0.960 0.206
H -0.673 -4.464 -2.107
C 1.098 1.441 -0.346
H -2.357 -4.252 -2.578
H 1.263 1.205 -1.385
H -0.578 0.235 3.734
H -3.046 -2.228 1.239
H 0.452 2.215 3.379
C -0.911 -2.056 1.358
C 0.636 1.997 2.335
H 0.167 -0.427 0.000
N -0.944 -1.316 2.528
H 3.063 2.513 -1.979
C -1.477 -2.605 -1.539
C 1.506 2.659 0.197
C -2.219 -1.976 0.582
H 1.598 3.883 1.948
H -1.064 -3.391 -3.465
C -0.461 -0.153 2.723
C 0.465 0.503 0.459
H 2.902 4.264 -2.243
C 2.405 3.376 -1.869
O 2.131 3.634 -0.502
O -0.939 -1.536 -1.675

Frequencies (harmonic, cm-1): 15, 43, 50, 73, 83, 90, 101, 126, 128, 178, 219, 261, 290, 297, 314, 346, 373, 414, 429, 499, 518, 543, 547, 596, 633, 648, 661, 698, 736, 792, 829, 843, 853, 867, 884, 960, 983, 991, 1012, 1025, 1056, 1071, 1076, 1104, 1142, 1160, 1182, 1209, 1214, 1236, 1280, 1304, 1305, 1346, 1351, 1394, 1412, 1432, 1466, 1474, 1482, 1482, 1488, 1508, 1517, 1557, 1625, 1653, 1715, 1767, 1800, 3031, 3067, 3069, 3097, 3103, 3146, 3148, 3164, 3177, 3183, 3211, 3222, 3234
Zero-point energy: 619.7 kJ/mol
Entropy at 298.15 K (vibrations below 60 cm^-1 counted as 60): 548.5 J/(mol K)
Rotational constants (GHz): 0.752, 0.268, 0.208

### COc1ccc(/C=N/C(=O)CS)cc1, C10H11NO2S

25
COc1ccc(/C=N/C(=O)CS)cc1
S 3.651 -1.940 -2.719
H -4.764 1.218 0.033
C -4.412 1.981 0.727
C -0.857 1.983 0.009
C 0.219 1.126 -0.033
H -1.337 -1.741 0.885
H -0.753 3.031 -0.230
H -4.429 1.588 1.744
C 1.175 -1.161 0.255
C 0.058 -0.232 0.283
O -3.113 2.427 0.376
H 2.891 -0.840 -2.669
C 3.342 -1.825 0.013
H 4.890 -0.770 -1.015
C -1.205 -0.695 0.638
H -5.052 2.854 0.663
C -2.125 1.504 0.369
H 1.201 1.484 -0.309
C 4.383 -1.730 -1.072
N 2.363 -0.810 -0.071
H -3.268 -0.227 0.966
C -2.301 0.160 0.686
O 3.380 -2.654 0.892
H 5.101 -2.535 -0.945
H 0.963 -2.199 0.525

Frequencies (harmonic, cm-1): 25, 36, 61, 87, 93, 120, 197, 198, 225, 243, 261, 268, 342, 374, 431, 441, 482, 527, 577, 600, 646, 684, 739, 748, 784, 824, 838, 857, 863, 933, 957, 997, 1006, 1026, 1028, 1077, 1127, 1162, 1182, 1188, 1214, 1244, 1270, 1284, 1297, 1332, 1353, 1406, 1457, 1458, 1480, 1508, 1517, 1556, 1618, 1657, 1668, 1756, 2706, 3028, 3065, 3085, 3100, 3159, 3165, 3180, 3200, 3214, 3226
Zero-point energy: 505.2 kJ/mol
Entropy at 298.15 K (vibrations below 60 cm^-1 counted as 60): 498.7 J/(mol K)
Rotational constants (GHz): 1.693, 0.216, 0.205

### COc1ccc(/C=N\C(=O)CS)cc1, C10H11NO2S

25
COc1ccc(/C=N\C(=O)CS)cc1
C 0.891 -1.783 1.081
H -2.890 -0.335 -0.423
O 3.238 -0.590 -1.373
C 2.132 -0.595 -0.596
C -1.250 -1.004 1.970
H -1.171 -1.887 2.601
O -2.495 1.927 1.808
H 4.332 0.318 -2.788
H 2.756 -2.458 0.247
C -2.649 0.809 1.376
S -3.378 1.902 -1.067
H 2.582 0.568 -2.966
C 1.163 0.409 -0.600
H 3.487 1.445 -1.705
H -3.401 2.826 -0.098
C 0.060 0.307 0.237
C -0.101 -0.791 1.085
C 3.407 0.507 -2.256
C 1.992 -1.694 0.255
H -0.658 1.114 0.221
H -4.390 0.200 0.326
C -3.374 0.504 0.074
H 1.255 1.271 -1.242
N -2.325 -0.331 2.097
H 0.785 -2.638 1.736

Frequencies (harmonic, cm-1): 21, 35, 62, 94, 110, 127, 171, 205, 220, 249, 277, 290, 358, 370, 421, 481, 508, 524, 556, 628, 636, 669, 730, 773, 787, 826, 841, 848, 863, 899, 956, 977, 985, 1000, 1026, 1076, 1132, 1143, 1182, 1188, 1208, 1214, 1233, 1305, 1313, 1345, 1349, 1430, 1457, 1470, 1482, 1508, 1517, 1557, 1624, 1654, 1710, 1755, 2695, 3030, 3063, 3102, 3105, 3117, 3166, 3179, 3209, 3212, 3228
Zero-point energy: 505.3 kJ/mol
Entropy at 298.15 K (vibrations below 60 cm^-1 counted as 60): 494.7 J/(mol K)
Rotational constants (GHz): 0.989, 0.334, 0.269

### COc1ccc(CC(=O)/N=C\Br)cc1, C10H10BrNO2

24
COc1ccc(CC(=O)/N=C\Br)cc1
H -0.052 -2.143 -0.856
O -1.698 -0.617 -3.534
C 0.612 -0.123 -1.099
C 1.068 1.064 0.960
C -0.953 0.164 -3.005
H -2.368 2.918 -1.727
C 0.271 -1.242 -0.350
O 0.800 0.062 3.050
C 0.322 -1.228 1.042
C 0.473 -0.139 -2.600
N -1.330 1.510 -2.779
H 1.380 1.953 1.489
C 0.717 -0.066 1.700
H 1.125 0.610 -3.048
H 1.083 -1.917 3.610
Br -2.843 0.774 -0.501
H 0.717 -1.117 -3.009
C 1.015 1.031 -0.422
H 1.290 1.913 -0.986
H -0.604 -1.345 3.646
C -2.077 1.884 -1.850
H 0.052 -2.117 1.590
H 0.559 -0.768 4.859
C 0.436 -1.065 3.823

Frequencies (harmonic, cm-1): 23, 32, 48, 72, 100, 103, 167, 212, 252, 267, 326, 366, 391, 422, 427, 452, 522, 538, 613, 646, 680, 697, 733, 791, 816, 829, 844, 863, 892, 950, 964, 975, 1032, 1082, 1110, 1138, 1183, 1197, 1213, 1227, 1240, 1292, 1313, 1321, 1336, 1353, 1456, 1473, 1480, 1507, 1518, 1555, 1630, 1664, 1706, 1784, 3022, 3065, 3091, 3132, 3160, 3176, 3178, 3186, 3206, 3222
Zero-point energy: 480.1 kJ/mol
Entropy at 298.15 K (vibrations below 60 cm^-1 counted as 60): 494.2 J/(mol K)
Rotational constants (GHz): 0.806, 0.367, 0.301

### COc1ccc(CC(=O)/N=C\C#N)cc1, C11H10N2O2

25
COc1ccc(CC(=O)/N=C\C#N)cc1
O 0.439 1.018 -2.970
C 1.528 0.227 -1.065
H -1.599 1.023 -3.355
N 0.275 -2.299 2.473
C -0.076 -2.869 1.396
H 2.452 -0.487 0.723
C 0.560 0.440 1.142
H -1.480 1.802 -1.202
H 2.322 -0.098 -1.722
H 1.588 -0.094 2.951
H -0.843 2.632 -3.219
O -1.389 -1.035 3.405
C -0.612 1.308 -0.796
H 0.174 0.953 3.204
C -0.532 1.087 0.576
H -1.348 1.411 1.210
C -0.309 -1.071 2.875
C -1.060 -2.360 0.463
C 1.591 0.015 0.301
C 0.419 0.868 -1.622
C 0.574 0.129 2.618
H -0.512 1.610 -4.633
N -1.837 -2.000 -0.317
H 0.376 -3.817 1.128
C -0.702 1.607 -3.565

Frequencies (harmonic, cm-1): 26, 39, 47, 77, 100, 110, 159, 198, 230, 259, 277, 318, 358, 393, 421, 432, 462, 522, 534, 593, 645, 688, 711, 732, 785, 812, 828, 843, 868, 928, 954, 955, 975, 982, 1032, 1080, 1106, 1137, 1183, 1198, 1213, 1226, 1246, 1296, 1307, 1337, 1352, 1403, 1457, 1474, 1480, 1508, 1518, 1556, 1630, 1664, 1683, 1781, 2272, 3024, 3071, 3095, 3136, 3160, 3161, 3174, 3180, 3207, 3226
Zero-point energy: 501.4 kJ/mol
Entropy at 298.15 K (vibrations below 60 cm^-1 counted as 60): 496.4 J/(mol K)
Rotational constants (GHz): 1.173, 0.399, 0.370